Effects of one substituent (calculated, isolated molecules, 298.15 K, ±0.02 eV)

Bond dissociation enthalpy

substituent: molecule, product, bond dissociation enthalpy (eV)
acetyl: CSC(NC(=O)c1ccccc1)C(C)=O, CSC(NC(=O)c1cc[c]cc1)C(C)=O + [H], 4.894
cyano: CSC(C#N)NC(=O)c1ccccc1, CSC(C#N)NC(=O)c1cc[c]cc1 + [H], 4.902
mercapto: CSC(S)NC(=O)c1ccccc1, CSC(S)NC(=O)c1cc[c]cc1 + [H], 4.898
methylsulfonyl: CSC(NC(=O)c1ccccc1)S(C)(=O)=O, CSC(NC(=O)c1cc[c]cc1)S(C)(=O)=O + [H], 4.901
amino: CSC(N)NC(=O)c1ccccc1, CSC(N)NC(=O)c1cc[c]cc1 + [H], 4.895
methoxy: COC(NC(=O)c1ccccc1)SC, COC(NC(=O)c1cc[c]cc1)SC + [H], 4.897
phenyl: CSC(NC(=O)c1ccccc1)c1ccccc1, CSC(NC(=O)c1cc[c]cc1)c1ccccc1 + [H], 4.893
acetamido: CSC(NC(C)=O)NC(=O)c1ccccc1, CSC(NC(C)=O)NC(=O)c1cc[c]cc1 + [H], 4.892
methyl: CSC(C)NC(=O)c1ccccc1, CSC(C)NC(=O)c1cc[c]cc1 + [H], 4.896
ethynyl: C#CC(NC(=O)c1ccccc1)SC, C#CC(NC(=O)c1cc[c]cc1)SC + [H], 4.897
H: CSCNC(=O)c1ccccc1, CSCNC(=O)c1cc[c]cc1 + [H], 4.895
aminomethyl: CSC(CN)NC(=O)c1ccccc1, CSC(CN)NC(=O)c1cc[c]cc1 + [H], 4.890
carbamoyl: CSC(NC(=O)c1ccccc1)C(N)=O, CSC(NC(=O)c1cc[c]cc1)C(N)=O + [H], 4.893
hydroxy: CSC(O)NC(=O)c1ccccc1, CSC(O)NC(=O)c1cc[c]cc1 + [H], 4.898
acetoxy: CSC(NC(=O)c1ccccc1)OC(C)=O, CSC(NC(=O)c1cc[c]cc1)OC(C)=O + [H], 4.894
hydroxymethyl: CSC(CO)NC(=O)c1ccccc1, CSC(CO)NC(=O)c1cc[c]cc1 + [H], 4.895
tert-butyl: CSC(NC(=O)c1ccccc1)C(C)(C)C, CSC(NC(=O)c1cc[c]cc1)C(C)(C)C + [H], 4.894
ethyl: CCC(NC(=O)c1ccccc1)SC, CCC(NC(=O)c1cc[c]cc1)SC + [H], 4.899
methylthio: CSC(NC(=O)c1ccccc1)SC, CSC(NC(=O)c1cc[c]cc1)SC + [H], 4.897
cyclopropyl: CSC(NC(=O)c1ccccc1)C1CC1, CSC(NC(=O)c1cc[c]cc1)C1CC1 + [H], 4.889

Proton affinity

substituent: molecule, product, proton affinity (eV)
cyano: CC(C)(C)CNC(=O)NCC#N, CC(C)(C)CNC(=[OH+])NCC#N, 9.190
tert-butyl: CC(C)(C)CNC(=O)NCC(C)(C)C, CC(C)(C)CNC(=[OH+])NCC(C)(C)C, 9.741
hydroxy: CC(C)(C)CNC(=O)NCO, CC(C)(C)CNC(=[OH+])NCO, 9.501
acetamido: CC(=O)NCNC(=O)NCC(C)(C)C, CC(=O)NCNC(=[OH+])NCC(C)(C)C, 10.014
ethynyl: C#CCNC(=O)NCC(C)(C)C, C#CCNC(=[OH+])NCC(C)(C)C, 9.608
dimethylamino: CN(C)CNC(=O)NCC(C)(C)C, CN(C)CNC(=[OH+])NCC(C)(C)C, 10.040
acetyl: CC(=O)CNC(=O)NCC(C)(C)C, CC(=O)CNC(=[OH+])NCC(C)(C)C, 9.740
trifluoromethyl: CC(C)(C)CNC(=O)NCC(F)(F)F, CC(C)(C)CNC(=[OH+])NCC(F)(F)F, 9.314
amino: CC(C)(C)CNC(=O)NCN, CC(C)(C)CNC(=[OH+])NCN, 9.926
bromo: CC(C)(C)CNC(=O)NCBr, CC(C)(C)CNC(=[OH+])NCBr, 9.331
mercapto: CC(C)(C)CNC(=O)NCS, CC(C)(C)CNC(=[OH+])NCS, 9.505
hydroxymethyl: CC(C)(C)CNC(=O)NCCO, CC(C)(C)CNC(=[OH+])NCCO, 9.903
phenyl: CC(C)(C)CNC(=O)NCc1ccccc1, CC(C)(C)CNC(=[OH+])NCc1ccccc1, 9.737
vinyl: C=CCNC(=O)NCC(C)(C)C, C=CCNC(=[OH+])NCC(C)(C)C, 9.711
cyclopropyl: CC(C)(C)CNC(=O)NCC1CC1, CC(C)(C)CNC(=[OH+])NCC1CC1, 9.777
acetoxy: CC(=O)OCNC(=O)NCC(C)(C)C, CC(=O)OCNC(=[OH+])NCC(C)(C)C, 9.629
isopropyl: CC(C)CNC(=O)NCC(C)(C)C, CC(C)CNC(=[OH+])NCC(C)(C)C, 9.634
formyl: CC(C)(C)CNC(=O)NCC=O, CC(C)(C)CNC(=[OH+])NCC=O, 9.552
methoxycarbonyl: COC(=O)CNC(=O)NCC(C)(C)C, COC(=O)CNC(=[OH+])NCC(C)(C)C, 9.786
ethyl: CCCNC(=O)NCC(C)(C)C, CCCNC(=[OH+])NCC(C)(C)C, 9.673

tert-butyl: CC(=O)CNC(C(=O)O)C(C)(C)C, CC(=O)C[NH2+]C(C(=O)O)C(C)(C)C, 9.865
2-hydroxyethyl: CC(=O)CNC(CCO)C(=O)O, CC(=O)C[NH2+]C(CCO)C(=O)O, 10.057
phenoxy: CC(=O)CNC(Oc1ccccc1)C(=O)O, CC(=O)C[NH2+]C(Oc1ccccc1)C(=O)O, 9.654
methylsulfonyl: CC(=O)CNC(C(=O)O)S(C)(=O)=O, CC(=O)C[NH2+]C(C(=O)O)S(C)(=O)=O, 9.354
H: CC(=O)CNCC(=O)O, CC(=O)C[NH2+]CC(=O)O, 9.625
acetoxy: CC(=O)CNC(OC(C)=O)C(=O)O, CC(=O)C[NH2+]C(OC(C)=O)C(=O)O, 9.572
vinyl: C=CC(NCC(C)=O)C(=O)O, C=CC([NH2+]CC(C)=O)C(=O)O, 9.757